Geometry and vibrations (computed, gas phase, Å, at the energy minimum):

N#Cc1ccccc1B(O)OCSc1ccccc1, C14H12BNO2S

Vibrational wavenumbers, cm⁻¹: 14, 17, 23, 48, 62, 78, 112, 147, 163, 180, 225, 286, 311, 321, 362, 381, 409, 413, 421, 446, 494, 510, 564, 592, 613, 624, 630, 651, 704, 708, 712, 735, 760, 765, 781, 795, 858, 908, 934, 956, 988, 989, 991, 1008, 1017, 1019, 1044, 1057, 1079, 1092, 1105, 1123, 1148, 1173, 1182, 1195, 1213, 1281, 1288, 1305, 1313, 1322, 1342, 1363, 1424, 1472, 1475, 1499, 1513, 1515, 1609, 1622, 1632, 1641, 2268, 3075, 3144, 3181, 3187, 3188, 3196, 3199, 3202, 3206, 3209, 3214, 3820
Zero-point energy: 6.375 eV
Entropy at 298.15 K (vibrations below 60 cm^-1 counted as 60): 558.2 J/(mol K)
Rotational constants (GHz): 0.598, 0.207, 0.163

31
N#Cc1ccccc1B(O)OCSc1ccccc1 C14H12BNO2S
C 0.4861 -2.0664 4.1185
H 1.3977 -1.0910 -4.9191
C 1.4948 -2.4683 3.2491
C 1.2452 -0.4159 2.0096
C 0.2281 -0.0148 2.8755
H -0.9266 -0.5184 4.6095
H -0.1944 -1.1394 -0.9419
O -1.6212 2.6367 -0.6445
N -0.9682 3.8143 -3.4994
C -1.9024 0.9859 1.5253
S -0.5818 1.5431 2.6256
H 1.9867 -3.4195 3.3946
C -0.1458 -0.8414 3.9350
O -1.4069 0.5056 0.2946
H 2.6623 -1.9485 1.5230
C 0.6472 -1.2606 -2.9112
C -0.0148 -0.6182 -1.8716
H 0.9798 -2.2813 -2.7869
C -0.4615 0.7030 -1.9885
H 0.6362 1.2534 -5.1822
C -0.2030 1.3520 -3.2094
H 0.1932 -2.7034 4.9410
H 1.5348 0.2345 1.1964
H -2.4365 0.1665 1.9978
C 0.8838 -0.5946 -4.1090
C -0.6203 2.7129 -3.3976
C 1.8748 -1.6417 2.1968
C 0.4593 0.7168 -4.2613
H -1.4713 3.1995 -1.4085
B -1.1969 1.3554 -0.7505
H -2.5585 1.8438 1.3894

N#Cc1ccccc1C#Cc1c(C(N)=O)cc(Br)c(N)c1F, C16H9BrFN3O

Vibrational wavenumbers, cm⁻¹: 12, 26, 36, 52, 75, 101, 114, 131, 144, 148, 167, 197, 222, 228, 314, 317, 326, 334, 360, 365, 387, 396, 408, 430, 436, 474, 496, 516, 519, 539, 562, 570, 589, 593, 610, 646, 660, 680, 742, 747, 749, 775, 782, 789, 832, 898, 942, 945, 978, 1010, 1028, 1057, 1100, 1114, 1140, 1180, 1199, 1215, 1244, 1275, 1296, 1310, 1334, 1346, 1400, 1467, 1484, 1521, 1527, 1594, 1608, 1620, 1628, 1642, 1664, 1741, 2272, 2280, 3196, 3205, 3212, 3220, 3221, 3577, 3605, 3695, 3738
Zero-point energy: 5.847 eV
Entropy at 298.15 K (vibrations below 60 cm^-1 counted as 60): 611.1 J/(mol K)
Rotational constants (GHz): 0.503, 0.101, 0.084

31
N#Cc1ccccc1C#Cc1c(C(N)=O)cc(Br)c(N)c1F C16H9BrFN3O
C 0.0561 0.1014 -3.4979
H -0.8764 -0.1469 4.8506
H 3.9840 -0.5284 2.5358
C -1.3191 0.3065 -3.1538
C -0.7456 0.1499 -0.7581
C 0.8576 -0.1845 1.3057
F -1.1517 -0.1184 2.5408
H -1.9473 0.4574 -5.1945
C -3.5989 0.6736 -3.8327
H 0.5391 -0.3423 5.7643
C -1.7002 0.3283 -1.8000
N 0.0525 -0.5262 4.9035
H -3.3453 0.5415 -0.4489
C 2.1982 -0.5185 3.7270
H 1.6598 -0.3238 -1.2669
H 3.2612 -0.2505 -1.8934
C 0.0376 -0.0009 0.1542
C -2.2660 0.4787 -4.1629
N 2.6474 -0.3137 -1.1015
C 2.9067 -0.4572 2.5411
Br 3.1226 -0.7389 5.3548
N 1.1702 -0.0668 -3.7671
H -5.0247 0.8470 -2.2372
O 4.3986 -0.1872 0.3045
C -3.0493 0.5255 -1.4874
C 0.1878 -0.2419 2.5245
C 3.1927 -0.2538 0.1280
C 0.8052 -0.4139 3.7604
C 2.2656 -0.2986 1.3172
H -4.3317 0.8066 -4.6145
C -3.9867 0.6958 -2.4955

N#Cc1ccccc1CC[C@@H]1CCC[C@@H]2SCNC[C@@H]2S1, C17H22N2S2

Vibrational wavenumbers, cm⁻¹: 16, 32, 38, 58, 87, 107, 117, 129, 144, 164, 192, 211, 216, 260, 288, 296, 315, 348, 351, 374, 389, 412, 434, 454, 456, 490, 528, 539, 552, 570, 576, 612, 651, 661, 703, 723, 755, 766, 774, 793, 817, 823, 847, 885, 896, 913, 919, 946, 975, 977, 996, 1008, 1018, 1028, 1052, 1063, 1066, 1081, 1104, 1112, 1125, 1142, 1164, 1175, 1179, 1181, 1204, 1209, 1220, 1222, 1238, 1250, 1270, 1292, 1309, 1313, 1317, 1317, 1329, 1337, 1349, 1358, 1371, 1377, 1382, 1389, 1394, 1398, 1477, 1482, 1487, 1488, 1493, 1496, 1497, 1499, 1504, 1523, 1618, 1649, 2275, 3004, 3012, 3016, 3017, 3022, 3034, 3041, 3052, 3054, 3058, 3061, 3074, 3079, 3089, 3102, 3110, 3119, 3182, 3194, 3201, 3214, 3540
Zero-point energy: 9.899 eV
Entropy at 298.15 K (vibrations below 60 cm^-1 counted as 60): 599.4 J/(mol K)
Rotational constants (GHz): 0.501, 0.155, 0.133

43
N#Cc1ccccc1CC[C@@H]1CCC[C@@H]2SCNC[C@@H]2S1 C17H22N2S2
H -3.8477 0.3516 -3.5694
H -3.3080 -2.0611 -3.7688
H 1.4486 4.3909 3.0350
C -3.4486 -0.1871 -2.7226
C 0.8057 1.4118 0.7737
H 0.8062 4.0018 0.2380
C 2.3151 1.7095 0.7779
H 0.0891 -3.0226 1.3975
C 3.2199 0.4889 0.6443
H -0.0930 2.3863 2.4868
C -0.0120 2.5509 1.4115
H 0.0637 -0.7814 -0.6687
H -1.9981 -1.7516 1.5623
C 0.5078 -1.2856 0.1957
C -0.2974 -2.5475 0.4925
H 3.7836 -0.8793 -0.9035
H 0.4898 1.3045 -0.2690
C -3.2410 0.4603 -1.5086
H -1.0219 2.5376 1.0028
H 2.3466 4.8776 1.5896
N 0.5798 3.8637 1.2131
H -2.5620 0.2709 0.5218
H 2.3924 -2.1484 0.7360
C 1.7484 4.0855 2.0335
C -2.4097 -1.5898 -0.5113
H 2.4079 0.1016 -1.3335
H 3.2070 -0.0656 1.5847
H 4.2368 0.8598 0.5109
C -2.6305 -2.2283 -1.7409
N -2.0776 -4.7502 -1.9924
S 0.3304 -0.1302 1.5917
C 1.9562 -1.6300 -0.1223
H 2.5195 2.3753 -0.0666
S 2.7962 2.5869 2.2885
H -3.4793 1.5101 -1.4092
H -0.1241 -3.2497 -0.3261
H -2.2879 -3.2953 0.7686
C 2.8583 -0.4586 -0.5079
C -3.1468 -1.5352 -2.8389
C -2.7297 -0.2358 -0.4192
C -2.3285 -3.6243 -1.8825
H 1.9417 -2.3454 -0.9504
C -1.8067 -2.3226 0.6551